## Enthalpies of isomers, computed (isolated molecules, 298.15 K)

### C12H13NO2 (±0.2 kcal/mol)

isomer	enthalpy above the lowest of these (kcal/mol)
C=C[C@@H](O/C=C\c1ccncc1)[C@H]1CO1	0.0
C=C[C@@H](O/C=C\c1ccncc1)[C@@H]1CO1	0.3
C=C[C@@H](O/C=C/c1ccncc1)[C@H]1CO1	0.6
C=C[C@@H](O/C=C/c1ccncc1)[C@@H]1CO1	1.0

### C13H18 (±0.2 kcal/mol)

isomer	enthalpy above the lowest of these (kcal/mol)
C#CC[C@H]1C=C[C@@H](C(C)(C)C)C=C1	0.0
C#CC[C@H]1C=C[C@H](C(C)(C)C)C=C1	0.0

### C10H11F3N2O6S (±0.3 kcal/mol)

isomer	enthalpy above the lowest of these (kcal/mol)
O=[N+]([O-])[C@@H]1CC[C@@H](S(=O)(=O)Nc2coc(C(F)(F)F)c2)[C@H]1O	0.0
O=[N+]([O-])[C@@H]1CC[C@H](S(=O)(=O)Nc2coc(C(F)(F)F)c2)[C@H]1O	0.6
O=[N+]([O-])[C@@H]1CC[C@@H](S(=O)(=O)Nc2coc(C(F)(F)F)c2)[C@@H]1O	0.7
O=[N+]([O-])[C@@H]1CC[C@H](S(=O)(=O)Nc2coc(C(F)(F)F)c2)[C@@H]1O	2.8

### C9H16O2 (±0.2 kcal/mol)

isomer	enthalpy above the lowest of these (kcal/mol)
O[C@@H](CC1CC1)[C@@H](O)C1CC1	0.0
O[C@H](C1CC1)[C@@H](O)CC1CC1	0.5

### C14H25ClN2O (±0.3 kcal/mol)

isomer	enthalpy above the lowest of these (kcal/mol)
CO[C@@]12CNCC[C@@H]1CC[C@@H]1[C@@H](Cl)CCCN[C@@H]12	0.0
CO[C@@]12CNCC[C@@H]1CC[C@H]1[C@@H](Cl)CCCN[C@@H]12	1.4
CO[C@@]12CNCC[C@@H]1CC[C@H]1[C@H](Cl)CCCN[C@@H]12	2.3
CO[C@@]12CNCC[C@@H]1CC[C@@H]1[C@H]2NCCC[C@@H]1Cl	8.5

### C7H12N2O3 (±0.5 kcal/mol)

isomer	enthalpy above the lowest of these (kcal/mol)
CC(=O)NCC(=O)CNC(C)=O	0.0
CC(=O)NCN(C)C(=O)CC=O	12.1
CC(=O)NCC(=O)/C=C(\O)CN	12.9
CC(=O)NCC(=O)N(C)CC=O	13.7
CC(=O)NCC(=O)C(=O)CCN	19.5
CN(C)CC(=O)/C=C(\O)C(N)=O	22.9
CN(CC(N)=O)C(=O)C[C@@H]1CO1	32.0
C=C(C)CC(=O)N(C)C[N+](=O)[O-]	88.0
CC(=O)CCN(C)/C=C/[N+](=O)[O-]	97.7
CN(C[N+](=O)[O-])C(=O)CC1CC1	97.9
CN(C)CC(=O)/C=C\C[N+](=O)[O-]	110.2
CN(C)C/C=C/C(=O)C[N+](=O)[O-]	111.7